**Computed conformers (isolated molecules, atoms numbered as in the SMILES, hydrogens last, ±0.4 kJ/mol)**

CSc1nc(C(=O)O)c[nH]1:

conformer,shape,energy above the lowest (kJ/mol)
1,C1-S2-C3-N4 1°; N4-C5-C6-O7 180°; C5-C6-O8-H14 0°; hydrogen bond O8-H···N4 2.10 Å,0.0
2,C1-S2-C3-N4 0°; N4-C5-C6-O7 -179°; C5-C6-O8-H14 -180°,6.3
3,C1-S2-C3-N4 0°; N4-C5-C6-O7 1°; C5-C6-O8-H14 -180°,8.1

O=C(O)C[C@H]1CC[C@@H]1c1ccccc1:

conformer,shape,energy above the lowest (kJ/mol)
1,O1-C2-O3-H15 1°; O1-C2-C4-C5 6°; C2-C4-C5-C6 72°; C7-C8-C9-C10 129°,0.0
2,O1-C2-O3-H15 3°; O1-C2-C4-C5 -81°; C2-C4-C5-C6 -172°; C7-C8-C9-C10 128°,1.8
3,O1-C2-O3-H15 0°; O1-C2-C4-C5 -77°; C2-C4-C5-C6 -48°; C7-C8-C9-C10 -42°,2.7
4,O1-C2-O3-H15 0°; O1-C2-C4-C5 -2°; C2-C4-C5-C6 -54°; C7-C8-C9-C10 -49°,3.3
5,O1-C2-O3-H15 0°; O1-C2-C4-C5 4°; C2-C4-C5-C6 67°; C7-C8-C9-C10 -150°,3.9

CCc1ccnn1/C=C/OCCC1CC1:

conformer,shape,energy above the lowest (kJ/mol)
1,C1-C2-C3-C4 -102°; N6-N7-C8-C9 7°; C8-C9-O10-C11 -156°; C9-O10-C11-C12 70°; O10-C11-C12-C13 61°,0.0
2,C1-C2-C3-C4 -102°; N6-N7-C8-C9 8°; C8-C9-O10-C11 -2°; C9-O10-C11-C12 -79°; O10-C11-C12-C13 -59°,0.8
3,C1-C2-C3-C4 -101°; N6-N7-C8-C9 7°; C8-C9-O10-C11 -159°; C9-O10-C11-C12 77°; O10-C11-C12-C13 180°,1.0
4,C1-C2-C3-C4 1°; N6-N7-C8-C9 0°; C8-C9-O10-C11 -1°; C9-O10-C11-C12 -80°; O10-C11-C12-C13 -62°,1.1
5,C1-C2-C3-C4 101°; N6-N7-C8-C9 -2°; C8-C9-O10-C11 -167°; C9-O10-C11-C12 -179°; O10-C11-C12-C13 179°,1.4

CCc1ccnn1/C=C\OCCC1CC1:

conformer,shape,energy above the lowest (kJ/mol)
1,C1-C2-C3-C4 -20°; N6-N7-C8-C9 -132°; C8-C9-O10-C11 146°; C9-O10-C11-C12 -77°; O10-C11-C12-C13 -62°,0.0
2,C1-C2-C3-C4 -63°; N6-N7-C8-C9 132°; C8-C9-O10-C11 -156°; C9-O10-C11-C12 -165°; O10-C11-C12-C13 65°,3.4
3,C1-C2-C3-C4 104°; N6-N7-C8-C9 127°; C8-C9-O10-C11 -161°; C9-O10-C11-C12 -171°; O10-C11-C12-C13 64°,4.5
4,C1-C2-C3-C4 -102°; N6-N7-C8-C9 -126°; C8-C9-O10-C11 176°; C9-O10-C11-C12 -175°; O10-C11-C12-C13 -178°,6.7
5,C1-C2-C3-C4 6°; N6-N7-C8-C9 -47°; C8-C9-O10-C11 155°; C9-O10-C11-C12 -74°; O10-C11-C12-C13 -58°,7.1

CO/C=C\[C@H]1NC[C@H](B(O)O)CCO1:

conformer,shape,energy above the lowest (kJ/mol)
1,C1-O2-C3-C4 168°; C3-C4-C5-N6 60°; C7-C8-B9-O10 -33°; C8-B9-O10-H25 1°; C8-B9-O11-H26 177°; hydrogen bond O10-H···N6 1.85 Å,0.0
2,C1-O2-C3-C4 166°; C3-C4-C5-N6 74°; C7-C8-B9-O10 41°; C8-B9-O10-H25 179°; C8-B9-O11-H26 3°,21.9
3,C1-O2-C3-C4 178°; C3-C4-C5-N6 139°; C7-C8-B9-O10 -58°; C8-B9-O10-H25 -3°; C8-B9-O11-H26 -1°; hydrogen bond O10-H···O14 1.84 Å,31.7
4,C1-O2-C3-C4 163°; C3-C4-C5-N6 93°; C7-C8-B9-O10 28°; C8-B9-O10-H25 178°; C8-B9-O11-H26 -178°,35.1

CO/C=C\[C@H]1NC[C@@H](B(O)O)CCO1:

conformer,shape,energy above the lowest (kJ/mol)
1,C1-O2-C3-C4 167°; C3-C4-C5-N6 61°; C7-C8-B9-O10 -171°; C8-B9-O10-H25 -178°; C8-B9-O11-H26 0°,0.0
2,C1-O2-C3-C4 168°; C3-C4-C5-N6 61°; C7-C8-B9-O10 -144°; C8-B9-O10-H25 3°; C8-B9-O11-H26 -2°,8.7
3,C1-O2-C3-C4 177°; C3-C4-C5-N6 61°; C7-C8-B9-O10 -30°; C8-B9-O10-H25 -178°; C8-B9-O11-H26 177°,11.1
4,C1-O2-C3-C4 169°; C3-C4-C5-N6 74°; C7-C8-B9-O10 -35°; C8-B9-O10-H25 -179°; C8-B9-O11-H26 178°,15.5